## Reaction enthalpies from bond strengths, calculated (isolated molecules, 298.15 K, bond dissociation enthalpies in kJ/mol, ±2 kJ/mol)

CS(=O)(=O)c1ccns1 + OO (hydrogen peroxide) → CS(=O)(=O)O + Oc1ccns1: ΔH -284.6 kJ/mol
  broken: S-C in CS(=O)(=O)c1ccns1 347.8, O-O in OO (hydrogen peroxide) 209.5
  formed: S-O in CS(=O)(=O)O 378.3, C-O in Oc1ccns1 463.6